Calculated bonds broken and formed (gas phase, 298.15 K, bond dissociation enthalpies in kJ/mol, ±2 kJ/mol):

C=C(C)c1ccc(COC)[nH]1 + O -> C=C(C)O + COCc1ccc[nH]1: ΔH 51.1 kJ/mol
  broken: C-C in C=C(C)c1ccc(COC)[nH]1 513.9, O-H in O 496.4
  formed: C-O in C=C(C)O 458.8, C-H in COCc1ccc[nH]1 500.4